## Vibrations of NC[C@H]1ON[C@@H](C(F)F)[C@H]1[C@H](O)C1CCC1, C10H18F2N2O2 (calculated, isolated molecules, harmonic)

Frequencies (harmonic, cm-1): 51, 64, 84, 98, 112, 140, 152, 174, 201, 228, 248, 253, 301, 317, 332, 354, 375, 434, 458, 519, 614, 621, 656, 682, 756, 780, 793, 810, 844, 864, 874, 897, 911, 934, 938, 949, 964, 985, 997, 1034, 1044, 1062, 1079, 1085, 1104, 1109, 1128, 1150, 1168, 1176, 1200, 1206, 1222, 1239, 1258, 1260, 1271, 1274, 1288, 1303, 1305, 1319, 1343, 1351, 1372, 1390, 1396, 1405, 1417, 1434, 1441, 1482, 1484, 1490, 1512, 1516, 1530, 1650, 2929, 2989, 3018, 3037, 3041, 3045, 3062, 3070, 3076, 3084, 3105, 3125, 3138, 3157, 3386, 3424, 3506, 3595
Zero-point energy: 766 kJ/mol
Entropy at 298.15 K (vibrations below 60 cm^-1 counted as 60): 514.5 J/(mol K)
Rotational constants (GHz): 0.730, 0.391, 0.336